Computed conformers (isolated molecules, atoms numbered as in the SMILES, hydrogens last, from a machine-learned potential, ±0.4 kJ/mol)

C=C[C@H](OC/C=C/S(C)(=O)=O)SC:

conformer: shape, relative energy (kJ/mol)
- 1: C1-C2-C3-O4 7°; C2-C3-O4-C5 168°; C3-O4-C5-C6 173°; O4-C5-C6-C7 -3°; C6-C7-S8-C9 -114°, 0.0
- 2: C1-C2-C3-O4 -125°; C2-C3-O4-C5 160°; C3-O4-C5-C6 -82°; O4-C5-C6-C7 -4°; C6-C7-S8-C9 117°, 5.8
- 3: C1-C2-C3-O4 -129°; C2-C3-O4-C5 159°; C3-O4-C5-C6 -81°; O4-C5-C6-C7 -4°; C6-C7-S8-C9 117°, 7.1
- 4: C1-C2-C3-O4 14°; C2-C3-O4-C5 81°; C3-O4-C5-C6 -175°; O4-C5-C6-C7 5°; C6-C7-S8-C9 116°, 9.7
- 5: C1-C2-C3-O4 -132°; C2-C3-O4-C5 159°; C3-O4-C5-C6 -82°; O4-C5-C6-C7 -7°; C6-C7-S8-C9 -116°, 10.7

C=C[C@H](OC/C=C\S(C)(=O)=O)SC:

- 1: C1-C2-C3-O4 6°; C2-C3-O4-C5 164°; C3-O4-C5-C6 164°; O4-C5-C6-C7 -148°; C6-C7-S8-C9 82°, 0.0
- 2: C1-C2-C3-O4 2°; C2-C3-O4-C5 172°; C3-O4-C5-C6 -167°; O4-C5-C6-C7 -74°; C6-C7-S8-C9 86°, 1.2
- 3: C1-C2-C3-O4 -127°; C2-C3-O4-C5 170°; C3-O4-C5-C6 -154°; O4-C5-C6-C7 59°; C6-C7-S8-C9 -92°, 5.6
- 4: C1-C2-C3-O4 149°; C2-C3-O4-C5 170°; C3-O4-C5-C6 -164°; O4-C5-C6-C7 -69°; C6-C7-S8-C9 85°, 5.9
- 5: C1-C2-C3-O4 -118°; C2-C3-O4-C5 85°; C3-O4-C5-C6 90°; O4-C5-C6-C7 -127°; C6-C7-S8-C9 -78°, 9.9

C=C[C@H](Cc1ccccc1)OC/C=C/SC:

- 1: C1-C2-C3-C4 -119°; C2-C3-C4-C5 173°; C3-C4-C5-C6 -95°; C2-C3-O11-C12 -71°; C3-O11-C12-C13 -80°, 0.0
- 2: C1-C2-C3-C4 -118°; C2-C3-C4-C5 175°; C3-C4-C5-C6 -92°; C2-C3-O11-C12 -74°; C3-O11-C12-C13 180°, 9.0
- 3: C1-C2-C3-C4 -118°; C2-C3-C4-C5 70°; C3-C4-C5-C6 79°; C2-C3-O11-C12 -75°; C3-O11-C12-C13 -79°, 9.6
- 4: C1-C2-C3-C4 -113°; C2-C3-C4-C5 67°; C3-C4-C5-C6 -99°; C2-C3-O11-C12 -68°; C3-O11-C12-C13 -178°, 11.6

CP(C)c1ccccc1CNC1CC1:

- 1: C1-P2-C4-C5 -24°; C8-C9-C10-N11 -111°; C9-C10-N11-C12 -177°; C10-N11-C12-C13 85°, 0.0
- 2: C1-P2-C4-C5 24°; C8-C9-C10-N11 111°; C9-C10-N11-C12 -75°; C10-N11-C12-C13 91°, 1.9
- 3: C1-P2-C4-C5 54°; C8-C9-C10-N11 -109°; C9-C10-N11-C12 53°; C10-N11-C12-C13 154°, 3.0
- 4: C1-P2-C4-C5 41°; C8-C9-C10-N11 -95°; C9-C10-N11-C12 -175°; C10-N11-C12-C13 -87°, 6.8

C=C[C@H](CC(C)=O)S/C=C/C=O:

- 1: C1-C2-C3-C4 -120°; C2-C3-C4-C5 74°; C3-C4-C5-C6 -160°; C2-C3-S8-C9 -60°; C3-S8-C9-C10 -174°, 0.0
- 2: C1-C2-C3-C4 9°; C2-C3-C4-C5 167°; C3-C4-C5-C6 152°; C2-C3-S8-C9 -144°; C3-S8-C9-C10 -175°, 2.1
- 3: C1-C2-C3-C4 -120°; C2-C3-C4-C5 74°; C3-C4-C5-C6 -159°; C2-C3-S8-C9 -60°; C3-S8-C9-C10 -177°, 6.8
- 4: C1-C2-C3-C4 5°; C2-C3-C4-C5 178°; C3-C4-C5-C6 -47°; C2-C3-S8-C9 62°; C3-S8-C9-C10 171°, 8.5
- 5: C1-C2-C3-C4 -126°; C2-C3-C4-C5 164°; C3-C4-C5-C6 154°; C2-C3-S8-C9 -64°; C3-S8-C9-C10 -175°, 8.6

CC(=O)Nc1coc(C#N)n1:

- 1: C1-C2-N4-C5 179°; C2-N4-C5-C6 0°, 0.0
- 2: C1-C2-N4-C5 0°; C2-N4-C5-C6 -1°, 22.1
- 3: C1-C2-N4-C5 0°; C2-N4-C5-C6 -180°, 27.8